Computed bonds broken and formed (gas phase, 298.15 K, bond dissociation enthalpies in kJ/mol, ±2 kJ/mol)

CC(=O)OC1CCN(Cl)CC1 + hydrogen fluoride (F) → CC(=O)F + OC1CCN(Cl)CC1: ΔH 40.0 kJ/mol
  broken: C-O in CC(=O)OC1CCN(Cl)CC1 423.5, F-H in hydrogen fluoride (F) 570.3
  formed: C-F in CC(=O)F 509.2, O-H in OC1CCN(Cl)CC1 444.6

NCC=NCBr + chlorine (ClCl) → hydrogen chloride (Cl) + NCC=NC(Cl)Br: ΔH -117.5 kJ/mol
  broken: H-C in NCC=NCBr 365.5, Cl-Cl in chlorine (ClCl) 242.0
  formed: H-Cl in hydrogen chloride (Cl) 431.1, C-Cl in NCC=NC(Cl)Br 293.9

CS(=O)(=O)c1cc2ccc(C=O)cc2o1 + ammonia (N) → CS(N)(=O)=O + O=Cc1ccc2ccoc2c1: ΔH -25.6 kJ/mol
  broken: S-C in CS(=O)(=O)c1cc2ccc(C=O)cc2o1 354.3, N-H in ammonia (N) 448.6
  formed: S-N in CS(N)(=O)=O 328.2, C-H in O=Cc1ccc2ccoc2c1 500.3